Calculated reaction enthalpies from bond strengths (isolated molecules, 298.15 K, bond dissociation enthalpies in kcal/mol, machine-learned potential, ±0.5 kcal/mol)

CC(C)C1CCOCN1 + Cl (hydrogen chloride) → CC(C)Cl + C1CNCOC1
Broken: C-C in CC(C)C1CCOCN1 84.1, Cl-H in Cl (hydrogen chloride) 103.0
Formed: C-Cl in CC(C)Cl 85.3, C-H in C1CNCOC1 95.1
ΔH = 187.1 - 180.4 = 6.7 kcal/mol

CCS(=O)(=O)NCOC(C)=O + BrBr (bromine) → CC(=O)OBr + CCS(=O)(=O)NCBr
Broken: O-C in CCS(=O)(=O)NCOC(C)=O 87.8, Br-Br in BrBr (bromine) 46.0
Formed: O-Br in CC(=O)OBr 42.5, C-Br in CCS(=O)(=O)NCBr 67.3
ΔH = 133.8 - 109.8 = 24.0 kcal/mol